Calculated geometry (gas phase, Å, at the energy minimum)

30
C9H14BN3O3
N -1.232 -0.355 -0.729
H 1.254 -0.322 3.816
N 1.208 0.539 1.864
O 1.671 1.886 -2.652
H 2.040 1.250 3.620
N 0.798 0.932 -2.140
H 2.597 -1.067 1.851
O -3.303 -1.390 -2.243
H 3.290 0.563 1.720
C -0.896 -0.742 1.999
H -4.915 -2.707 -0.984
C 1.186 0.651 3.310
C 0.053 -0.019 1.279
H 2.475 -0.163 0.333
H 2.433 2.475 -4.412
C 0.707 1.053 -0.870
H 2.056 0.734 -4.329
O -4.267 -2.416 -0.340
H -2.736 -1.852 1.870
H -0.776 -0.898 3.060
B -3.292 -1.661 -0.915
C 2.459 -0.069 1.415
C -2.122 -1.090 -0.037
H 1.283 1.805 -0.339
C -1.990 -1.280 1.336
C -0.186 0.178 -0.100
H 0.276 1.153 3.630
C 1.719 1.734 -4.063
H -2.530 -0.845 -2.446
H 0.741 1.921 -4.502
SMILES: CO/N=C/c1nc(B(O)O)ccc1N(C)C

22
C7H8N2O4S
H 0.648 -5.772 0.663
C 0.777 -5.045 1.462
C -0.551 -1.374 0.151
H 0.100 5.621 -0.371
H 0.176 -5.329 2.324
S 1.089 -1.154 0.626
C -0.275 0.753 -0.262
H -0.985 5.942 -1.752
C 0.986 0.496 0.204
N -0.913 -3.771 0.609
O -0.825 1.927 -0.713
C -1.302 -2.615 0.211
C -0.231 5.278 -1.348
O 1.064 3.171 -0.440
H 1.809 1.174 0.312
H 0.623 5.211 -2.017
O -0.874 4.003 -1.234
O 0.412 -3.747 1.011
H -2.328 -2.559 -0.122
H 1.824 -4.973 1.741
C -0.086 3.047 -0.760
N -1.138 -0.285 -0.295
SMILES: CO/N=C\c1nc(OC(=O)OC)cs1

44
C14H21N7O2
H -2.832 0.220 1.224
H -3.986 -1.077 -2.532
C -2.470 1.264 -0.675
H 1.210 -0.986 0.228
H 2.406 -0.300 -1.551
H -3.177 2.000 -0.299
H -1.551 -0.468 0.205
C 2.298 -0.244 1.748
C -2.924 0.791 -2.078
H -2.185 -4.023 0.250
C 1.164 2.275 -0.978
H 3.156 2.283 -0.104
H -3.570 -1.743 -0.148
C 1.517 -0.784 2.792
N 2.044 -0.458 0.447
H -1.114 2.821 -0.197
N 1.787 -0.519 4.076
N 3.604 0.749 3.502
O 0.015 0.300 -1.687
H -2.262 -1.256 -2.130
C -3.182 -0.705 -1.901
C -1.254 -3.466 0.194
C -2.539 0.004 0.198
H -0.430 -4.143 -0.027
C 3.372 0.529 2.217
C 2.200 2.281 -2.076
H 2.635 3.229 -2.352
H -1.314 -2.697 -0.575
C 2.536 1.678 -0.751
N 0.036 -2.062 1.434
C -0.030 1.395 -1.137
N -1.172 1.920 -0.635
H -2.167 0.990 -2.831
O -1.084 -2.877 1.478
N 2.801 0.237 4.431
H 2.012 1.588 -2.883
H 3.822 -0.008 -0.548
H -3.842 1.303 -2.355
C 2.751 0.184 -0.643
N -3.552 -0.790 -0.486
H 0.987 3.218 -0.480
H -0.169 -1.973 3.494
H 4.078 0.985 1.537
C 0.373 -1.664 2.605
SMILES: CO/N=C/c1nnncc1NC[C@H]1C[C@H]1C(=O)N[C@H]1CCNC1